## Reaction thermochemistry, computed (isolated molecules, 298.15 K, ±4 kJ/mol)

| reaction | reaction enthalpy (kJ/mol) | Gibbs energy of reaction (kJ/mol) |
| --- | --- | --- |
| NC(=O)N1CCC(C(F)(F)F)CC1=O + ClCl (chlorine) → NC(=O)N1CCC(Cl)(C(F)(F)F)CC1=O + Cl (hydrogen chloride) | -112 | -107 |
| NC(=O)N1CCC(C(F)(F)F)CC1=O + ClCl (chlorine) → NC(=O)N1CC(Cl)C(C(F)(F)F)CC1=O + Cl (hydrogen chloride) | -113 | -109 |
| NC(=O)N1CCC(Cc2ccccc2)CC1=O + ClCl (chlorine) → NC(=O)N1CCC(Cc2ccccc2)C(Cl)C1=O + Cl (hydrogen chloride) | -109 | -105 |
| NC(=O)N1CCC(Cc2ccccc2)CC1=O + ClCl (chlorine) → NC(=O)N1CCC(C(Cl)c2ccccc2)CC1=O + Cl (hydrogen chloride) | -123 | -119 |